Vibrations (calculated, gas phase, harmonic):

O=C(N[C@@H]1C[C@@H]2SCC[C@@H]2C[C@H]2CCSCC[C@H]21)c1ccccc1, C20H27NOS2

Frequencies (harmonic, cm-1): 24, 27, 28, 40, 57, 71, 91, 112, 136, 159, 173, 196, 204, 212, 234, 255, 274, 287, 310, 339, 344, 367, 390, 410, 420, 444, 471, 486, 494, 501, 512, 556, 573, 584, 625, 640, 661, 688, 702, 709, 721, 723, 744, 795, 808, 812, 836, 859, 864, 867, 894, 902, 935, 943, 948, 963, 983, 996, 1004, 1012, 1015, 1017, 1034, 1046, 1047, 1063, 1068, 1091, 1092, 1101, 1108, 1123, 1136, 1149, 1161, 1168, 1174, 1183, 1198, 1199, 1200, 1217, 1234, 1242, 1256, 1262, 1281, 1294, 1299, 1308, 1316, 1323, 1328, 1334, 1336, 1352, 1358, 1363, 1375, 1378, 1381, 1390, 1400, 1412, 1415, 1427, 1472, 1480, 1483, 1490, 1491, 1493, 1494, 1504, 1515, 1521, 1549, 1629, 1652, 1723, 3003, 3008, 3021, 3026, 3030, 3033, 3040, 3043, 3044, 3049, 3057, 3061, 3062, 3068, 3074, 3082, 3090, 3098, 3100, 3116, 3124, 3175, 3186, 3196, 3206, 3213, 3629
Zero-point energy: 1157 kJ/mol
Entropy at 298.15 K (vibrations below 60 cm^-1 counted as 60): 645.2 J/(mol K)
Rotational constants (GHz): 0.234, 0.140, 0.094

O=C(N[C@@H]1C[C@H]2SCC[C@@H]2C[C@@H]2CCSCC[C@H]21)c1ccccc1, C20H27NOS2

Frequencies (harmonic, cm-1): 21, 25, 32, 49, 63, 80, 94, 118, 129, 154, 172, 184, 193, 224, 248, 261, 274, 283, 289, 324, 351, 372, 399, 410, 429, 442, 466, 468, 483, 493, 524, 543, 554, 570, 618, 625, 668, 680, 702, 707, 718, 721, 790, 809, 818, 818, 851, 855, 860, 864, 905, 913, 927, 940, 948, 955, 984, 995, 996, 1012, 1012, 1018, 1030, 1048, 1050, 1060, 1069, 1087, 1101, 1105, 1108, 1123, 1146, 1149, 1156, 1164, 1175, 1176, 1195, 1200, 1213, 1217, 1241, 1246, 1258, 1272, 1272, 1283, 1296, 1304, 1313, 1317, 1326, 1327, 1331, 1349, 1352, 1362, 1366, 1374, 1385, 1390, 1396, 1402, 1409, 1412, 1463, 1470, 1479, 1480, 1488, 1492, 1495, 1507, 1508, 1524, 1556, 1629, 1652, 1722, 2989, 2993, 2998, 3007, 3014, 3025, 3028, 3035, 3047, 3056, 3058, 3059, 3069, 3077, 3089, 3090, 3090, 3094, 3098, 3114, 3128, 3173, 3186, 3197, 3206, 3213, 3635
Zero-point energy: 1156 kJ/mol
Entropy at 298.15 K (vibrations below 60 cm^-1 counted as 60): 645.0 J/(mol K)
Rotational constants (GHz): 0.217, 0.149, 0.094

COc1ccc2c(C(F)(F)F)c[nH]c2c1, C10H8F3NO

Frequencies (harmonic, cm-1): 28, 57, 103, 113, 164, 216, 223, 260, 291, 340, 371, 392, 433, 448, 464, 471, 537, 562, 586, 637, 639, 665, 735, 763, 776, 819, 821, 832, 833, 963, 968, 1011, 1074, 1113, 1139, 1164, 1167, 1183, 1199, 1213, 1234, 1282, 1320, 1342, 1381, 1408, 1452, 1478, 1500, 1506, 1518, 1550, 1614, 1634, 1683, 3018, 3084, 3158, 3198, 3214, 3218, 3277, 3692
Zero-point energy: 440 kJ/mol
Entropy at 298.15 K (vibrations below 60 cm^-1 counted as 60): 463.5 J/(mol K)
Rotational constants (GHz): 1.569, 0.321, 0.280

COC(=O)C/N=C(/CCO)OC, C7H13NO4

Frequencies (harmonic, cm-1): 29, 45, 56, 88, 130, 149, 157, 164, 210, 212, 242, 267, 314, 352, 378, 461, 542, 583, 599, 622, 654, 739, 784, 897, 911, 955, 1017, 1032, 1077, 1107, 1116, 1144, 1178, 1182, 1186, 1215, 1227, 1237, 1255, 1278, 1288, 1387, 1408, 1409, 1449, 1465, 1478, 1481, 1489, 1497, 1509, 1509, 1513, 1514, 1729, 1807, 3031, 3036, 3047, 3048, 3065, 3083, 3104, 3115, 3126, 3146, 3164, 3180, 3725
Zero-point energy: 548 kJ/mol
Entropy at 298.15 K (vibrations below 60 cm^-1 counted as 60): 486.5 J/(mol K)
Rotational constants (GHz): 1.561, 0.509, 0.432

C[S@@](=O)[C@@H](C=O)/C=C/S, C5H8O2S2

Frequencies (harmonic, cm-1): 52, 56, 78, 81, 123, 174, 206, 220, 247, 278, 312, 338, 405, 448, 615, 695, 705, 814, 838, 921, 946, 953, 976, 977, 1028, 1119, 1146, 1181, 1239, 1312, 1336, 1347, 1418, 1456, 1469, 1657, 1761, 2725, 3009, 3049, 3069, 3159, 3159, 3176, 3182
Zero-point energy: 320 kJ/mol
Entropy at 298.15 K (vibrations below 60 cm^-1 counted as 60): 451.9 J/(mol K)
Rotational constants (GHz): 1.840, 0.637, 0.550